Calculated positions (Å) and forces (eV/Å, ±0.009), distorted molecules. Atoms in the order of the SMILES, hydrogens last

C=C(CN)[C@@H]1CO1:

Energy above the relaxed shape: 0.329 eV

{"atoms": ["C", "C", "C", "N", "C", "C", "O", "H", "H", "H", "H", "H", "H", "H", "H", "H"],
 "positions": [[0.3, 1.67, -0.516], [0.109, 0.431, -0.209], [-0.106, -0.592, -1.301], [0.943, -1.624, -1.294], [0.1, -0.123, 1.161], [-1.061, 0.261, 2.082], [0.252, 0.831, 2.215], [0.476, 2.428, 0.338], [0.356, 2.07, -1.516], [-0.239, -0.051, -2.271], [-1.09, -1.123, -1.117], [1.814, -1.222, -1.536], [0.791, -2.336, -1.97], [0.515, -1.087, 1.322], [-1.809, 0.951, 1.721], [-1.382, -0.419, 2.846]],
 "forces": [[0.921, 4.147, 1.728], [-0.122, -3.118, -0.457], [-1.193, -0.57, -0.434], [-0.66, 0.475, 0.768], [-2.069, 1.622, 0.952], [1.347, 0.01, -1.169], [-0.149, -0.505, 0.188], [-0.308, -1.264, -1.514], [-0.171, -0.22, -0.148], [0.252, -0.367, 0.582], [1.002, 0.505, -0.128], [0.945, 0.571, -0.116], [-0.472, -0.553, -0.514], [0.526, -0.552, 0.065], [0.021, 0.031, -0.165], [0.128, -0.214, 0.362]]}

CSc1cc(F)on1:

Energy above the relaxed shape: 0.596 eV

{"atoms": ["C", "S", "C", "C", "C", "F", "O", "N", "H", "H", "H", "H"],
 "positions": [[0.784, 2.231, 0.01], [-0.736, 1.484, 0.691], [-0.305, -0.207, 0.132], [-1.201, -1.4, 0.406], [-0.436, -2.299, -0.23], [-0.707, -3.62, -0.287], [0.67, -1.875, -0.748], [0.797, -0.445, -0.546], [0.873, 2.206, -1.099], [0.675, 3.24, 0.281], [1.731, 1.811, 0.432], [-2.085, -1.46, 1.005]],
 "forces": [[0.696, -0.787, -0.571], [1.527, -1.851, -1.202], [-2.251, 0.781, 1.37], [2.582, 2.608, -0.951], [-1.883, -1.924, 1.237], [0.905, 1.355, -0.415], [1.494, -0.284, -1.136], [-1.62, -1.147, 0.704], [-0.43, -0.331, 0.789], [0.145, 1.421, 0.444], [-1.061, 0.238, -0.147], [-0.103, -0.076, -0.122]]}